Bond strengths (computed, isolated molecules, 298.15 K, ±0.5 kcal/mol)

[N-]=[N+]=CC1CCCCC1:

bond	radicals formed	bond dissociation enthalpy (kcal/mol)
C-C	[CH]=[N+]=[N-] + [CH]1CCCCC1	85.5
C-H	[N-]=[N+]=[C]C1CCCCC1 + hydrogen atom ([H])	95.0
C-H	[N-]=[N+]=C[C]1CCCCC1 + hydrogen atom ([H])	71.7
C-H	[N-]=[N+]=CC1[CH]CCCC1 + hydrogen atom ([H])	99.4
C-H	[N-]=[N+]=CC1C[CH]CCC1 + hydrogen atom ([H])	98.9
C-H	[N-]=[N+]=CC1CC[CH]CC1 + hydrogen atom ([H])	99.0

[N-]=[N+]=NC(=O)C1CCCC(Cc2ccccc2)C1:

bond	radicals formed	bond dissociation enthalpy (kcal/mol)
C-N	[N]=[N+]=[N-] + O=[C]C1CCCC(Cc2ccccc2)C1	78.6
C-C	[N-]=[N+]=N[C]=O + [CH]1CCCC(Cc2ccccc2)C1	89.8
C-C	[N-]=[N+]=NC(=O)C1C[CH]CCC1 + benzyl radical ([CH2]c1ccccc1)	77.7
C-C	[CH2]C1CCCC(C(=O)N=[N+]=[N-])C1 + phenyl radical ([c]1ccccc1)	103.9
C-H	[N-]=[N+]=NC(=O)[C]1CCCC(Cc2ccccc2)C1 + hydrogen atom ([H])	89.3
C-H	[N-]=[N+]=NC(=O)C1[CH]CCC(Cc2ccccc2)C1 + hydrogen atom ([H])	100.1
C-H	[N-]=[N+]=NC(=O)C1C[CH]CC(Cc2ccccc2)C1 + hydrogen atom ([H])	99.0
C-H	[N-]=[N+]=NC(=O)C1CC[CH]C(Cc2ccccc2)C1 + hydrogen atom ([H])	99.8
C-H	[N-]=[N+]=NC(=O)C1CCC[C](Cc2ccccc2)C1 + hydrogen atom ([H])	97.8
C-H	[N-]=[N+]=NC(=O)C1CCCC([CH]c2ccccc2)C1 + hydrogen atom ([H])	88.4
C-H	[N-]=[N+]=NC(=O)C1CCCC(Cc2[c]cccc2)C1 + hydrogen atom ([H])	112.4
C-H	[N-]=[N+]=NC(=O)C1CCCC(Cc2c[c]ccc2)C1 + hydrogen atom ([H])	112.5
C-H	[N-]=[N+]=NC(=O)C1CCCC(Cc2cc[c]cc2)C1 + hydrogen atom ([H])	112.9
C-H	[N-]=[N+]=NC(=O)C1[CH]C(Cc2ccccc2)CCC1 + hydrogen atom ([H])	100.0

[N-]=[N+]=NC(=O)C1CCCC([N+](=O)[O-])C1:

bond	radicals formed	bond dissociation enthalpy (kcal/mol)
C-N	[N]=[N+]=[N-] + O=[C]C1CCCC([N+](=O)[O-])C1	78.9
C-C	[N-]=[N+]=N[C]=O + O=[N+]([O-])C1C[CH]CCC1	88.6
C-H	[N-]=[N+]=NC(=O)[C]1CCCC([N+](=O)[O-])C1 + hydrogen atom ([H])	90.2
C-H	[N-]=[N+]=NC(=O)C1[CH]CCC([N+](=O)[O-])C1 + hydrogen atom ([H])	99.7
C-H	[N-]=[N+]=NC(=O)C1C[CH]CC([N+](=O)[O-])C1 + hydrogen atom ([H])	99.7
C-H	[N-]=[N+]=NC(=O)C1CC[CH]C([N+](=O)[O-])C1 + hydrogen atom ([H])	99.6
C-H	[N-]=[N+]=NC(=O)C1CCC[C]([N+](=O)[O-])C1 + hydrogen atom ([H])	94.6
C-H	[N-]=[N+]=NC(=O)C1[CH]C([N+](=O)[O-])CCC1 + hydrogen atom ([H])	99.9
C-N	[N-]=[N+]=NC(=O)C1C[CH]CCC1 + O=[N+][O-]	62.2

[N-]=[N+]=NC(=O)C1CCCCC1:

bond	radicals formed	bond dissociation enthalpy (kcal/mol)
C-N	[N]=[N+]=[N-] + O=[C]C1CCCCC1	78.5
C-C	[N-]=[N+]=N[C]=O + [CH]1CCCCC1	89.7
C-H	[N-]=[N+]=NC(=O)[C]1CCCCC1 + hydrogen atom ([H])	89.4
C-H	[N-]=[N+]=NC(=O)C1[CH]CCCC1 + hydrogen atom ([H])	99.7
C-H	[N-]=[N+]=NC(=O)C1C[CH]CCC1 + hydrogen atom ([H])	99.2
C-H	[N-]=[N+]=NC(=O)C1CC[CH]CC1 + hydrogen atom ([H])	99.3

[N-]=[N+]=NC1CCCC(Br)C1:

bond	radicals formed	bond dissociation enthalpy (kcal/mol)
C-N	[N]=[N+]=[N-] + BrC1C[CH]CCC1	73.0
C-Br	[N-]=[N+]=NC1C[CH]CCC1 + bromine atom ([Br])	71.3
C-H	[N-]=[N+]=N[C]1CCCC(Br)C1 + hydrogen atom ([H])	90.6
C-H	[N-]=[N+]=NC1[CH]CCC(Br)C1 + hydrogen atom ([H])	100.3
C-H	[N-]=[N+]=NC1C[CH]CC(Br)C1 + hydrogen atom ([H])	99.3
C-H	[N-]=[N+]=NC1CC[CH]C(Br)C1 + hydrogen atom ([H])	96.3
C-H	[N-]=[N+]=NC1CCC[C](Br)C1 + hydrogen atom ([H])	97.7
C-H	[N-]=[N+]=NC1[CH]C(Br)CCC1 + hydrogen atom ([H])	97.6

[N-]=[N+]=NC1CCCC(C2CC2)C1:

bond	radicals formed	bond dissociation enthalpy (kcal/mol)
C-N	[N]=[N+]=[N-] + [CH]1CCCC(C2CC2)C1	73.9
C-C	[N-]=[N+]=NC1C[CH]CCC1 + [CH]1CC1	98.3
C-H	[N-]=[N+]=N[C]1CCCC(C2CC2)C1 + hydrogen atom ([H])	90.5
C-H	[N-]=[N+]=NC1[CH]CCC(C2CC2)C1 + hydrogen atom ([H])	100.1
C-H	[N-]=[N+]=NC1C[CH]CC(C2CC2)C1 + hydrogen atom ([H])	98.9
C-H	[N-]=[N+]=NC1CC[CH]C(C2CC2)C1 + hydrogen atom ([H])	99.8
C-H	[N-]=[N+]=NC1CCC[C](C2CC2)C1 + hydrogen atom ([H])	96.3
C-H	[N-]=[N+]=NC1CCCC([C]2CC2)C1 + hydrogen atom ([H])	106.7
C-H	[N-]=[N+]=NC1CCCC(C2[CH]C2)C1 + hydrogen atom ([H])	109.0
C-H	[N-]=[N+]=NC1[CH]C(C2CC2)CCC1 + hydrogen atom ([H])	100.3

[N-]=[N+]=NC1CCCC(Cc2ccccc2)C1:

bond	radicals formed	bond dissociation enthalpy (kcal/mol)
C-N	[N]=[N+]=[N-] + [CH]1CCCC(Cc2ccccc2)C1	74.0
C-C	[N-]=[N+]=NC1C[CH]CCC1 + benzyl radical ([CH2]c1ccccc1)	77.4
C-C	[CH2]C1CCCC(N=[N+]=[N-])C1 + phenyl radical ([c]1ccccc1)	103.9
C-H	[N-]=[N+]=N[C]1CCCC(Cc2ccccc2)C1 + hydrogen atom ([H])	90.5
C-H	[N-]=[N+]=NC1[CH]CCC(Cc2ccccc2)C1 + hydrogen atom ([H])	100.2
C-H	[N-]=[N+]=NC1C[CH]CC(Cc2ccccc2)C1 + hydrogen atom ([H])	98.9
C-H	[N-]=[N+]=NC1CC[CH]C(Cc2ccccc2)C1 + hydrogen atom ([H])	99.6
C-H	[N-]=[N+]=NC1CCC[C](Cc2ccccc2)C1 + hydrogen atom ([H])	97.9
C-H	[N-]=[N+]=NC1CCCC([CH]c2ccccc2)C1 + hydrogen atom ([H])	88.3
C-H	[N-]=[N+]=NC1CCCC(Cc2[c]cccc2)C1 + hydrogen atom ([H])	112.5
C-H	[N-]=[N+]=NC1CCCC(Cc2c[c]ccc2)C1 + hydrogen atom ([H])	112.5
C-H	[N-]=[N+]=NC1CCCC(Cc2cc[c]cc2)C1 + hydrogen atom ([H])	112.9
C-H	[N-]=[N+]=NC1[CH]C(Cc2ccccc2)CCC1 + hydrogen atom ([H])	100.0

[N-]=[N+]=NC1CCCC(F)C1:

bond	radicals formed	bond dissociation enthalpy (kcal/mol)
C-N	[N]=[N+]=[N-] + FC1C[CH]CCC1	73.2
C-F	[N-]=[N+]=NC1C[CH]CCC1 + fluorine atom ([F])	114.9
C-H	[N-]=[N+]=N[C]1CCCC(F)C1 + hydrogen atom ([H])	90.8
C-H	[N-]=[N+]=NC1[CH]CCC(F)C1 + hydrogen atom ([H])	100.3
C-H	[N-]=[N+]=NC1C[CH]CC(F)C1 + hydrogen atom ([H])	99.6
C-H	[N-]=[N+]=NC1CC[CH]C(F)C1 + hydrogen atom ([H])	101.0
C-H	[N-]=[N+]=NC1CCC[C](F)C1 + hydrogen atom ([H])	98.7
C-H	[N-]=[N+]=NC1[CH]C(F)CCC1 + hydrogen atom ([H])	101.5